**Calculated conformers of C=C[C@@H]1CC[C@](NC)(C(=O)c2ccc(C#N)cc2)[C@H](C#CO)O1 (gas phase, atoms numbered as in the SMILES, hydrogens last, ±0.1 kcal/mol)**

conformer,shape,ΔE (kcal/mol)
1,C1-C2-C3-C4 -20°; C5-C6-N7-C8 -51°; C5-C6-C9-O10 8°; C6-C9-C11-C12 -29°; C2 on C3 axial; N7 on C6 axial; C9 on C6 equatorial; C20 on C19 axial,0.00
2,C1-C2-C3-C4 -127°; C5-C6-N7-C8 -50°; C5-C6-C9-O10 10°; C6-C9-C11-C12 151°; C2 on C3 axial; N7 on C6 axial; C9 on C6 equatorial; C20 on C19 axial,0.49
3,C1-C2-C3-C4 122°; C5-C6-N7-C8 -56°; C5-C6-C9-O10 137°; C6-C9-C11-C12 101°; C2 on C3 equatorial; N7 on C6 equatorial; C9 on C6 axial; C20 on C19 equatorial,1.53
4,C1-C2-C3-C4 122°; C5-C6-N7-C8 -57°; C5-C6-C9-O10 135°; C6-C9-C11-C12 152°,2.29
5,C1-C2-C3-C4 -12°; C5-C6-N7-C8 72°; C5-C6-C9-O10 9°; C6-C9-C11-C12 134°; C2 on C3 equatorial; N7 on C6 equatorial; C9 on C6 axial; C20 on C19 equatorial,3.41